Electron affinities of radicals, calculated (gas phase, 298.15 K, from a machine-learned potential, ±2 kJ/mol)

| radical | anion | electron affinity (kJ/mol) |
| --- | --- | --- |
| [NH]c1c[nH]c(Cc2ccccc2)n1 | [NH-]c1c[nH]c(Cc2ccccc2)n1 | 93 |
| [CH2]C(=O)NCCCCC1CC1 | [CH2-]C(=O)NCCCCC1CC1 | 150 |
| CC(=N)C[CH]C#N | CC(=N)C[CH-]C#N | 166 |
| C#CC1CCN(C([CH2])=O)CC1 | C#CC1CCN(C([CH2-])=O)CC1 | 170 |
| [NH]c1ccc(C(O)C=CCO)cc1 | [NH-]c1ccc(C(O)C=CCO)cc1 | 193 |
| NC1=C[N]C(Cc2ccccc2)=N1 | Nc1c[n-]c(Cc2ccccc2)n1 | 195 |
| C=C[C](C=O)c1ccc(Cl)cc1 | C=C[C-](C=O)c1ccc(Cl)cc1 | 223 |
| C=CC([S])SC=CSC | C=CC([S-])SC=CSC | 254 |
| [O]C(C(O)CC1CC1)C1CC1 | [O-]C(C(O)CC1CC1)C1CC1 | 255 |
| [O]C(CC1CC1)C(O)C1CC1 | [O-]C(CC1CC1)C(O)C1CC1 | 256 |
| CC(=O)[N]CCCCC1CC1 | CC(=O)[N-]CCCCC1CC1 | 268 |
| Nc1ccc(C([O])C=CCO)cc1 | Nc1ccc(C([O-])C=CCO)cc1 | 281 |
| [C]#CC1CCN(C(C)=O)CC1 | [C-]#CC1CCN(C(C)=O)CC1 | 314 |
| COC[N]S(=O)(=O)c1cccc([N+](=O)[O-])c1 | COC[N-]S(=O)(=O)c1cccc([N+](=O)[O-])c1 | 365 |